Conformers, calculated (gas phase, atoms numbered as in the SMILES, hydrogens last, ±0.004 eV):

CO[C@@H]1[C@@H](N(C#N)[C@H](C)N)[C@@H](C)N[C@@H]1Br

conformer: shape | relative energy (eV)
1: C1-O2-C3-C4 -176°; C3-C4-N5-C6 46°; C4-N5-C8-C9 -160°; N5-C8-N10-H25 69°; hydrogen bond N10-H···O2 2.20 Å | 0.000
2: C1-O2-C3-C4 -176°; C3-C4-N5-C6 36°; C4-N5-C8-C9 65°; N5-C8-N10-H25 -76° | 0.105
3: C1-O2-C3-C4 -164°; C3-C4-N5-C6 -161°; C4-N5-C8-C9 -150°; N5-C8-N10-H25 63° | 0.275

CO[C@@H]1[C@@H](C#CC#Cc2nnno2)C[C@H](C)N1C(=O)CCCO

1: C1-O2-C3-C4 -179°; C15-N17-C18-O19 177°; N17-C18-C20-C21 93°; C18-C20-C21-C22 49°; C20-C21-C22-O23 49°; hydrogen bond O23-H···O19 2.06 Å | 0.000
2: C1-O2-C3-C4 -84°; C15-N17-C18-O19 1°; N17-C18-C20-C21 117°; C18-C20-C21-C22 -61°; C20-C21-C22-O23 -59°; hydrogen bond O23-H···O2 1.95 Å | 0.045
3: C1-O2-C3-C4 -84°; C15-N17-C18-O19 5°; N17-C18-C20-C21 117°; C18-C20-C21-C22 -82°; C20-C21-C22-O23 62°; hydrogen bond O23-H···O2 1.96 Å | 0.117
4: C1-O2-C3-C4 73°; C15-N17-C18-O19 -8°; N17-C18-C20-C21 155°; C18-C20-C21-C22 -75°; C20-C21-C22-O23 52°; hydrogen bond O23-H···O19 2.18 Å | 0.117
5: C1-O2-C3-C4 -85°; C15-N17-C18-O19 -2°; N17-C18-C20-C21 163°; C18-C20-C21-C22 -70°; C20-C21-C22-O23 -62° | 0.142

CO[C@@H]1[C@H](C#CC#Cc2nnno2)C[C@@H](C)N1C(=O)CCCO

1: C1-O2-C3-C4 66°; C15-N17-C18-O19 -1°; N17-C18-C20-C21 151°; C18-C20-C21-C22 -73°; C20-C21-C22-O23 54°; hydrogen bond O23-H···O19 2.20 Å | 0.000
2: C1-O2-C3-C4 -101°; C15-N17-C18-O19 6°; N17-C18-C20-C21 -163°; C18-C20-C21-C22 71°; C20-C21-C22-O23 60° | 0.055
3: C1-O2-C3-C4 -115°; C15-N17-C18-O19 -171°; N17-C18-C20-C21 -84°; C18-C20-C21-C22 -27°; C20-C21-C22-O23 80°; hydrogen bond O23-H···O2 1.93 Å | 0.062
4: C1-O2-C3-C4 -101°; C15-N17-C18-O19 5°; N17-C18-C20-C21 175°; C18-C20-C21-C22 -74°; C20-C21-C22-O23 -62° | 0.074
5: C1-O2-C3-C4 61°; C15-N17-C18-O19 -3°; N17-C18-C20-C21 94°; C18-C20-C21-C22 -155°; C20-C21-C22-O23 57°; hydrogen bond O23-H···O2 2.05 Å | 0.097

CO[C@@H]1[C@H](C#CC#Cc2nnno2)C[C@H](C)N1C(=O)CCCO

1: C1-O2-C3-C4 -178°; C15-N17-C18-O19 -10°; N17-C18-C20-C21 -87°; C18-C20-C21-C22 -57°; C20-C21-C22-O23 72°; hydrogen bond O23-H···O19 2.04 Å | 0.000
2: C1-O2-C3-C4 179°; C15-N17-C18-O19 178°; N17-C18-C20-C21 -158°; C18-C20-C21-C22 75°; C20-C21-C22-O23 -51°; hydrogen bond O23-H···O19 2.14 Å | 0.006
3: C1-O2-C3-C4 -177°; C15-N17-C18-O19 175°; N17-C18-C20-C21 123°; C18-C20-C21-C22 -60°; C20-C21-C22-O23 -55° | 0.046
4: C1-O2-C3-C4 70°; C15-N17-C18-O19 -1°; N17-C18-C20-C21 143°; C18-C20-C21-C22 -73°; C20-C21-C22-O23 53° | 0.074
5: C1-O2-C3-C4 -179°; C15-N17-C18-O19 177°; N17-C18-C20-C21 -163°; C18-C20-C21-C22 -177°; C20-C21-C22-O23 -59° | 0.105

CO[C@@H]1[C@@H]2[C@@H](CC[C@@H]2C#N)C[C@@H]1C(=O)NCN

1: C1-O2-C3-C4 -156°; C11-C12-C13-O14 28°; C12-C13-N15-C16 180°; C13-N15-C16-N17 -69°; N15-C16-N17-H35 61°; hydrogen bond N15-H···O2 1.95 Å | 0.000
2: C1-O2-C3-C4 -72°; C11-C12-C13-O14 -20°; C12-C13-N15-C16 170°; C13-N15-C16-N17 -64°; N15-C16-N17-H35 -55° | 0.006
3: C1-O2-C3-C4 -79°; C11-C12-C13-O14 73°; C12-C13-N15-C16 176°; C13-N15-C16-N17 -68°; N15-C16-N17-H35 61°; hydrogen bond N15-H···O2 1.92 Å | 0.036
4: C1-O2-C3-C4 -71°; C11-C12-C13-O14 -18°; C12-C13-N15-C16 172°; C13-N15-C16-N17 -79°; N15-C16-N17-H35 -174° | 0.083
5: C1-O2-C3-C4 -86°; C11-C12-C13-O14 -6°; C12-C13-N15-C16 165°; C13-N15-C16-N17 -75°; N15-C16-N17-H35 68° | 0.085

CO[C@@H]1[C@@H](C(=O)O)[C@H](NC(C)=O)N1[C@H](O)c1[nH]nnc1Cl

1: C1-O2-C3-C4 -93°; C3-C4-C5-O6 74°; C4-C5-O7-H27 177°; C4-C8-N9-C10 174°; C8-N9-C10-C11 178°; hydrogen bond O15-H···O12 1.82 Å | 0.000
2: C1-O2-C3-C4 173°; C3-C4-C5-O6 -3°; C4-C5-O7-H27 -178°; C4-C8-N9-C10 141°; C8-N9-C10-C11 -177°; hydrogen bond N17-H···O12 1.89 Å | 0.022
3: C1-O2-C3-C4 172°; C3-C4-C5-O6 125°; C4-C5-O7-H27 -179°; C4-C8-N9-C10 144°; C8-N9-C10-C11 -178°; hydrogen bond N17-H···O12 1.83 Å | 0.033
4: C1-O2-C3-C4 -88°; C3-C4-C5-O6 -18°; C4-C5-O7-H27 -179°; C4-C8-N9-C10 142°; C8-N9-C10-C11 -179°; hydrogen bond N17-H···O12 1.90 Å | 0.034
5: C1-O2-C3-C4 -80°; C3-C4-C5-O6 52°; C4-C5-O7-H27 -178°; C4-C8-N9-C10 65°; C8-N9-C10-C11 175°; hydrogen bond N17-H···O2 2.00 Å | 0.151